## Bond strengths, computed (gas phase, 298.15 K, ±0.4 kcal/mol)

### C#CCCCCN

| bond | radicals formed | bond dissociation enthalpy (kcal/mol) |
| --- | --- | --- |
| C-H | [C]#CCCCCN + [H] | 132.9 |
| C-C | [C]#C + [CH2]CCCN | 125.6 |
| C-H | C#CC[CH]CCN + [H] | 99.6 |
| N-H | C#CCCCC[NH] + [H] | 99.5 |
| C-H | C#CCC[CH]CN + [H] | 99.3 |
| C-H | C#CCCC[CH]N + [H] | 91.8 |
| C-C | C#CC[CH2] + [CH2]CN | 90.4 |
| C-H | C#C[CH]CCCN + [H] | 89.3 |
| C-N | C#CCCC[CH2] + [NH2] | 85.6 |
| C-C | C#CCC[CH2] + [CH2]N | 82.2 |
| C-C | C#C[CH2] + [CH2]CCN | 78.7 |

### C#Cc1ccc(C)cc1Cl

| bond | radicals formed | bond dissociation enthalpy (kcal/mol) |
| --- | --- | --- |
| C-C | [C]#C + Cc1cc[c]c(Cl)c1 | 140.8 |
| C-H | [C]#Cc1ccc(C)cc1Cl + [H] | 130.7 |
| C-H | C#Cc1ccc(C)[c]c1Cl + [H] | 114.3 |
| C-H | C#Cc1[c]cc(C)cc1Cl + [H] | 113.9 |
| C-H | C#Cc1c[c]c(C)cc1Cl + [H] | 113.4 |
| C-C | C#Cc1cc[c]cc1Cl + [CH3] | 104.0 |
| C-Cl | C#Cc1[c]cc(C)cc1 + [Cl] | 97.0 |
| C-H | C#Cc1ccc([CH2])cc1Cl + [H] | 88.8 |

### N=Cc1ccco1

| bond | radicals formed | bond dissociation enthalpy (kcal/mol) |
| --- | --- | --- |
| C-H | N=Cc1[c]cco1 + [H] | 120.3 |
| C-H | N=Cc1c[c]co1 + [H] | 120.1 |
| C-H | N=Cc1cc[c]o1 + [H] | 120.0 |
| C-C | [CH]=N + [c]1ccco1 | 113.0 |
| C-H | N=[C]c1ccco1 + [H] | 97.7 |
| N-H | [N]=Cc1ccco1 + [H] | 92.5 |